(Ag2S)5 clusters (±0.05 eV), computed

| isomer | shape | neighbours per atom | relative energy (eV) |
| --- | --- | --- | --- |
| A | compact | 2.5 | 0.0 |
| B | long | 2.5 | 0.1 |
| C | compact | 2.5 | 0.3 |
| D | compact | 2.4 | 0.3 |
| E | compact | 2.5 | 0.4 |
| F | compact | 2.7 | 0.4 |

Isomer A (Å):
atom,x,y,z
Ag,-2.943,1.041,0.355
Ag,-1.188,-2.712,1.048
Ag,-3.869,-1.434,1.341
S,0.593,-1.431,2.217
Ag,-0.541,2.523,0.171
Ag,0.697,0.957,2.575
S,-3.739,0.687,2.657
Ag,-0.033,-0.288,0.105
S,0.340,3.377,2.305
Ag,-1.859,2.247,2.704
S,-3.202,-3.187,-0.144
Ag,2.148,2.610,0.879
Ag,-2.364,-1.229,-1.225
Ag,-1.647,-0.595,2.859
S,-1.353,1.021,-1.540

Neighbours:
Ag: 9 with 2 S, 1 with 1 S
S: 4 with 4 Ag, 1 with 3 Ag

Isomer B (Å):
atom,x,y,z
Ag,1.871,0.391,-0.412
Ag,-0.439,-1.217,-0.739
Ag,-2.500,0.511,2.489
Ag,0.262,0.552,1.914
S,-3.304,-1.738,2.375
Ag,-3.137,-1.095,0.078
Ag,4.024,1.585,-1.729
Ag,-0.172,1.169,-2.284
Ag,-2.013,1.501,-0.125
Ag,-0.970,-1.986,1.923
S,-2.226,-0.083,-2.008
Ag,0.488,2.839,0.218
S,1.845,2.473,-1.789
S,-1.181,2.554,1.950
S,1.300,-1.500,0.999

Neighbours:
Ag: 9 with 2 S, 1 with 1 S
S: 4 with 4 Ag, 1 with 3 Ag

Isomer C (Å):
Ag (1.29, 2.91, -0.97); Ag (-1.09, 2.93, 0.88); S (-0.77, 1.41, 2.82); S (-1.11, -1.00, -1.37); Ag (1.27, 1.58, 1.49); Ag (-1.37, 0.09, 0.82); S (1.77, -2.62, 2.13); S (3.13, 1.32, -0.29); Ag (2.75, -0.84, 0.92); Ag (-1.24, 1.45, -1.68); Ag (0.24, -2.21, 0.30); Ag (4.01, 1.44, 1.97); Ag (1.11, 0.03, -1.19); Ag (0.47, -0.73, 2.86); S (-0.87, 3.80, -1.35)

Neighbours:
Ag: 9 with 2 S, 1 with 1 S
S: 2 with 4 Ag, 2 with 3 Ag, 1 with 5 Ag


(CaO)8 clusters (from a machine-learned potential, ±0.05 eV)

| isomer | shape | neighbours per atom | relative energy (eV) |
| --- | --- | --- | --- |
| A | long | 3.5 | 0.0 |
| B | compact | 3.2 | 0.6 |
| C | compact | 3.5 | 0.7 |
| D | compact | 3.0 | 0.9 |
| E | compact | 3.4 | 1.5 |
| F | compact | 3.0 | 1.7 |
| G | long | 3.2 | 2.2 |
| H | long | 3.4 | 2.4 |

Isomer A (Å):
O (1.70, 1.33, -2.07); Ca (-0.09, 2.36, -1.49); Ca (0.84, -0.66, -1.65); O (-0.26, -4.27, 1.60); O (-2.80, -3.47, 0.26); O (1.67, -0.40, 0.48); O (-0.11, -2.60, -1.00); O (-1.14, -1.31, 1.72); Ca (2.53, 1.53, -0.11); Ca (0.80, -2.39, 1.10); Ca (-1.04, -4.50, -0.39); O (-1.04, 0.46, -0.95); Ca (-2.03, -1.49, -0.39); O (0.74, 2.55, 0.48); Ca (-2.03, -3.25, 2.25); Ca (-0.23, 0.69, 1.19)

Neighbours:
Ca: 4 with 3 O, 4 with 4 O
O: 4 with 3 Ca, 4 with 4 Ca

Isomer B (Å):
Ca 2.940 -1.189 2.215
Ca 2.888 -2.099 -0.752
Ca -0.614 -0.694 -1.278
O 1.539 -0.930 -2.016
O 2.234 -2.959 1.108
Ca 0.234 -2.696 1.857
O 3.517 -0.338 0.335
Ca -0.364 2.430 -1.972
Ca 2.227 1.029 -0.809
O -1.109 -1.474 0.720
O 1.640 2.126 -2.656
Ca -0.487 0.320 1.752
O 0.917 -0.863 2.872
O 0.061 1.301 -0.125
Ca 1.079 0.372 -3.734
O -0.918 0.657 -3.022

Neighbours:
Ca: 6 with 3 O, 2 with 4 O
O: 6 with 3 Ca, 2 with 4 Ca

Isomer C (Å):
16
Ca8O8
Ca      0.039     -1.590     -1.228
O       1.019      2.993      0.936
O      -1.410      2.038     -0.692
O      -1.406     -0.917      0.454
O       1.504      0.319     -0.756
Ca     -0.285     -2.131      1.872
O       1.105      3.291     -1.998
Ca     -0.054      1.026      1.070
Ca      2.389      2.417     -0.556
O       1.023     -0.514      2.299
O      -1.213     -0.386     -2.559
Ca     -2.537      0.216     -1.004
Ca      2.394     -1.091      0.808
Ca     -0.295      3.894     -0.467
O       1.115     -2.714      0.334
Ca      0.036      1.402     -2.389

Neighbours:
Ca: 5 with 3 O, 2 with 4 O, 1 with 5 O
O: 5 with 3 Ca, 2 with 4 Ca, 1 with 5 Ca


(CdS)6 clusters (±0.5 kcal/mol)

| isomer | shape | neighbours per atom | relative energy (kcal/mol) |
| --- | --- | --- | --- |
| A | round | 3.0 | 0 |
| B | compact | 2.7 | 25 |
| C | compact | 2.8 | 30 |
| D | long | 2.3 | 30 |
| E | flattened | 2.0 | 31 |

Isomer A (Å):
12
Cd6S6
S      -0.265     -3.292     -0.400
S       1.052      2.600      0.089
Cd      1.680     -2.201      0.595
Cd     -1.298     -1.392      1.153
S       0.528     -1.159      2.757
Cd      1.526      0.758      1.620
Cd     -0.893      1.508     -0.903
S      -2.607     -0.186     -0.518
Cd      2.085      0.701     -1.465
S       0.259      0.468     -3.067
S       3.394     -0.507      0.206
Cd     -0.736     -1.450     -1.932

Neighbours:
Cd: 6 with 3 S
S: 6 with 3 Cd

Isomer B (Å):
12
Cd6S6
Cd      1.329     -1.134      4.563
S       0.820     -1.327      6.859
Cd     -1.322      0.107      6.852
S      -0.605      0.779      9.235
Cd      1.277      1.125      7.509
S      -1.996      1.653      5.097
S       1.362      0.036      2.569
Cd      0.343      1.631      4.078
S       1.457      2.984      5.948
Cd     -0.976      3.644      6.346
S      -1.959      4.961      8.123
Cd     -1.465      2.977      9.203

Neighbours:
Cd: 4 with 3 S, 2 with 2 S
S: 4 with 3 Cd, 2 with 2 Cd

Isomer C (Å):
Cd (-0.42, -0.07, 3.98); S (0.62, -1.24, 5.92); Cd (-1.20, -0.28, 7.37); S (-2.37, 0.01, 9.39); Cd (1.39, 1.09, 6.14); S (-1.20, 1.88, 5.83); S (-0.13, 1.32, 2.07); Cd (0.49, 2.82, 3.80); S (2.07, 3.40, 5.64); Cd (0.07, 3.81, 7.11); S (-0.98, 4.47, 9.11); Cd (-1.84, 2.29, 9.26)

Neighbours:
Cd: 5 with 3 S, 1 with 2 S
S: 3 with 2 Cd, 2 with 3 Cd, 1 with 5 Cd


(KBr)5 clusters (±0.5 kcal/mol)

| isomer | shape | neighbours per atom | relative energy (kcal/mol) |
| --- | --- | --- | --- |
| A | compact | 3.4 | 0 |
| B | compact | 3.0 | 1 |
| C | compact | 3.2 | 2 |
| D | compact | 3.2 | 3 |

Isomer A (Å):
10
K5Br5
Br      2.597     -0.414      0.146
Br     -3.775     -1.408      0.695
K      -3.178      1.556      0.746
Br     -0.775      1.493      2.582
Br     -0.397     -3.312     -1.719
K       1.405     -1.034     -2.564
K       1.144      2.231      0.362
Br     -1.065      0.967     -1.709
K      -2.914     -1.700     -2.189
K      -0.456     -1.420      1.010

Neighbours:
Br: 4 with 3 K, 1 with 5 K
K: 4 with 3 Br, 1 with 5 Br

Isomer B (Å):
atom,x,y,z
K,-5.269,1.238,1.416
Br,-5.012,-1.412,2.807
K,-2.953,-2.071,0.720
Br,-0.088,-0.952,0.287
K,-0.596,2.112,0.843
Br,-0.354,2.925,-2.215
K,-3.352,3.420,-1.833
Br,-3.838,0.295,-1.395
K,-0.883,-0.072,-2.548
Br,-3.322,3.651,1.232

Neighbours:
Br: 3 with 3 K, 1 with 2 K, 1 with 4 K
K: 5 with 3 Br

Isomer C (Å):
K -2.804 -2.523 0.275
K -4.062 0.425 -2.030
Br -2.561 -1.599 3.475
Br -1.500 0.879 -0.230
Br -2.712 -2.135 -2.986
K 0.055 -1.185 -2.144
K -4.944 0.110 2.904
Br 0.449 -2.879 0.355
K -0.012 -0.493 2.198
Br -5.704 -0.890 0.192

Neighbours:
Br: 4 with 3 K, 1 with 4 K
K: 3 with 3 Br, 1 with 5 Br, 1 with 2 Br


(PbO)5 clusters (machine-learned potential, ±0.05 eV)

isomer,shape,neighbours per atom,relative energy (eV)
A,compact,3.0,0.0
B,compact,2.8,0.1
C,compact,2.8,1.3
D,compact,2.6,1.4
E,long,2.6,1.6

Isomer A (Å):
O (-1.42, -0.98, -1.56); Pb (-1.03, 0.50, -3.10); Pb (1.11, 0.43, 2.03); O (0.92, 0.53, -1.93); Pb (0.53, 2.54, -1.05); Pb (0.66, -1.54, -1.15); O (0.07, -0.95, 0.89); O (-0.02, 1.80, 0.95); Pb (-1.86, 0.39, 0.20); O (-1.50, 1.88, -1.49)

Neighbours:
O: 5 with 3 Pb
Pb: 3 with 3 O, 1 with 2 O, 1 with 4 O

Isomer B (Å):
Pb (-0.34, -0.14, 2.09); O (-0.01, -3.12, -0.78); O (-0.54, -0.50, -1.71); O (0.19, 1.20, 0.50); Pb (1.39, -1.38, -0.84); Pb (-0.75, 1.56, -1.27); O (-1.64, -1.69, 1.05); Pb (-1.94, -2.08, -1.09); Pb (-0.18, -3.36, 1.40); O (1.14, -1.60, 1.35)

Neighbours:
O: 4 with 3 Pb, 1 with 2 Pb
Pb: 4 with 3 O, 1 with 2 O

Isomer C (Å):
10
Pb5O5
O       0.574      1.741      0.307
O       1.331     -1.401      0.506
O      -0.241      2.516      2.674
Pb      1.417      1.026      2.623
Pb      1.143      3.772      1.280
Pb     -1.573      1.843      1.102
O      -1.227     -0.332      0.856
O       2.615      2.678      2.273
Pb      0.345     -0.112     -0.873
Pb     -0.150     -1.889      1.859

Neighbours:
O: 2 with 2 Pb, 2 with 3 Pb, 1 with 4 Pb
Pb: 4 with 3 O, 1 with 2 O


(SiC)5 clusters (machine-learned potential, ±0.05 eV)

| isomer | shape | neighbours per atom | relative energy (eV) |
| --- | --- | --- | --- |
| A | compact | 2.6 | 0.0 |
| B | long | 2.4 | 0.2 |
| C | compact | 3.0 | 0.2 |
| D | compact | 3.2 | 0.2 |
| E | long | 2.8 | 0.3 |
| F | flattened | 2.8 | 0.4 |
| G | long | 2.8 | 0.5 |
| H | compact | 3.0 | 0.5 |

Isomer A (Å):
atom,x,y,z
C,1.764,0.469,3.672
Si,0.998,-3.271,2.440
Si,1.997,-1.493,1.126
C,1.685,0.287,1.109
Si,2.316,-3.548,0.331
C,2.013,-0.864,4.029
C,1.672,0.651,2.303
Si,1.883,0.252,5.465
Si,3.637,-2.818,2.326
C,2.158,-1.932,3.087

Neighbours:
C: 2 with 2 C and 1 Si, 1 with 1 C and 1 Si, 1 with 2 C, 1 with 1 C and 3 Si
Si: 2 with 1 C and 1 Si, 1 with 2 C and 1 Si, 1 with 3 Si, 1 with 2 C

Isomer B (Å):
10
C5Si5
C       0.333     -0.772     -0.532
Si      0.658     -1.276     -2.333
Si      2.200     -0.685     -0.197
C      -0.805     -0.427      0.194
Si      0.857     -2.687     -0.380
C      -0.368     -3.402      0.699
C      -1.372     -3.012      1.313
Si      2.662     -2.597     -1.707
Si     -2.687     -1.830      1.958
C      -1.779     -0.591      0.939

Neighbours:
C: 3 with 1 C and 1 Si, 1 with 1 C and 3 Si, 1 with 2 C
Si: 2 with 1 C and 1 Si, 1 with 2 C and 1 Si, 1 with 3 Si, 1 with 2 C

Isomer C (Å):
Si 2.009 0.115 2.826
C -0.586 0.684 0.927
C 0.797 0.848 1.305
Si -2.375 0.894 0.647
C -1.161 -0.401 0.262
C 0.854 -1.973 -0.091
Si 2.545 1.369 0.309
C -0.255 -1.400 -0.042
Si 1.915 -0.765 0.740
Si 1.616 2.327 2.217

Neighbours:
C: 2 with 2 C and 1 Si, 1 with 1 C and 4 Si, 1 with 1 C and 1 Si, 1 with 2 C
Si: 3 with 1 C and 2 Si, 1 with 2 C, 1 with 2 C and 2 Si